## Tautomeric equilibria (computed, gas phase, 298.15 K, from a machine-learned potential, ±1.7 kJ/mol)

tautomer A: tautomer B | ΔH (A to B) (kJ/mol) | ΔG (A to B) (kJ/mol) | B at equilibrium (%)
COC(=O)CNC1CS1: COC(O)=CNC1CS1 | 117 | 115 | <1